Computed tautomeric equilibria (isolated molecules, 298.15 K, ±0.5 to 0.9 kcal/mol)

tautomer A: tautomer B | ΔH (A to B) (kcal/mol) | ΔG (A to B) (kcal/mol)
- C=CCC=NC(=O)CP(C)C: C=CCC=NC(O)=CP(C)C | 10.6 | 10.6
- NC(=O)C=CCNc1c(OC(F)(F)F)cc(O)cc1B(O)O: N=C(O)C=CCNc1c(OC(F)(F)F)cc(O)cc1B(O)O | 6.8 | 6.9
- NC(=O)C=CCNc1c(OC(F)(F)F)cc(O)cc1B(O)O: NC(=O)C=CCNC1=C(OC(F)(F)F)CC(=O)C=C1B(O)O | 14.6 | 12.6
- NC(=O)C=CCNc1c(OC(F)(F)F)cc(O)cc1B(O)O: N=C(O)C=CCNC1=C(OC(F)(F)F)CC(=O)C=C1B(O)O | 29.3 | 29.1
- CC(C)C(O)C(=O)OCCc1ccccc1: CC(C)=C(O)C(O)OCCc1ccccc1 | 25.9 | 24.4
- CC(C)C(O)C(=O)OCCc1ccccc1: CC(C)C(=O)C(O)OCCc1ccccc1 | 14.1 | 13.8
- CC(C)C(O)C(=O)OCCc1ccccc1: CC(C)C(O)=C(O)OCCc1ccccc1 | 28.2 | 27.8
- CCC(=O)C=CC(O)CO: CC=C(O)C=CC(O)CO | 9.4 | 8.0